Conformers, calculated (gas phase, atoms numbered as in the SMILES, hydrogens last, machine-learned potential, ±0.1 kcal/mol)

CNc1ccc(C)cc1NN

conformer	shape	energy above the lowest (kcal/mol)
1	C1-N2-C3-C4 7°; C8-C9-N10-N11 15°; C9-N10-N11-H23 35°	0.00
2	C1-N2-C3-C4 -8°; C8-C9-N10-N11 -11°; C9-N10-N11-H23 -86°	1.30
3	C1-N2-C3-C4 -102°; C8-C9-N10-N11 -24°; C9-N10-N11-H23 -32°	1.52
4	C1-N2-C3-C4 -101°; C8-C9-N10-N11 -24°; C9-N10-N11-H23 -88°	2.45
5	C1-N2-C3-C4 89°; C8-C9-N10-N11 -30°; C9-N10-N11-H23 -34°	3.74

CNc1ccc(/C=N/OCC(=O)c2ccc3ccccc3c2)s1

conformer	shape	energy above the lowest (kcal/mol)
1	C1-N2-C3-C4 13°; C5-C6-C7-N8 -179°; C7-N8-O9-C10 179°; N8-O9-C10-C11 -57°; O9-C10-C11-O12 143°	0.00
2	C1-N2-C3-C4 13°; C5-C6-C7-N8 179°; C7-N8-O9-C10 166°; N8-O9-C10-C11 -77°; O9-C10-C11-O12 -2°	0.43
3	C1-N2-C3-C4 164°; C5-C6-C7-N8 -179°; C7-N8-O9-C10 -172°; N8-O9-C10-C11 -161°; O9-C10-C11-O12 -126°	1.00
4	C1-N2-C3-C4 13°; C5-C6-C7-N8 179°; C7-N8-O9-C10 -177°; N8-O9-C10-C11 -158°; O9-C10-C11-O12 -129°	1.07
5	C1-N2-C3-C4 -13°; C5-C6-C7-N8 179°; C7-N8-O9-C10 177°; N8-O9-C10-C11 174°; O9-C10-C11-O12 -1°	1.48

CNc1ccc(/C=N\OCC(=O)c2ccc3ccccc3c2)s1

conformer	shape	energy above the lowest (kcal/mol)
1	C1-N2-C3-C4 164°; C5-C6-C7-N8 -179°; C7-N8-O9-C10 176°; N8-O9-C10-C11 173°; O9-C10-C11-O12 -135°	0.00
2	C1-N2-C3-C4 -13°; C5-C6-C7-N8 179°; C7-N8-O9-C10 -171°; N8-O9-C10-C11 60°; O9-C10-C11-O12 -147°	1.68
3	C1-N2-C3-C4 -13°; C5-C6-C7-N8 -20°; C7-N8-O9-C10 -159°; N8-O9-C10-C11 62°; O9-C10-C11-O12 -156°	2.11
4	C1-N2-C3-C4 166°; C5-C6-C7-N8 -180°; C7-N8-O9-C10 -179°; N8-O9-C10-C11 -178°; O9-C10-C11-O12 1°	2.92
5	C1-N2-C3-C4 -12°; C5-C6-C7-N8 -2°; C7-N8-O9-C10 -178°; N8-O9-C10-C11 179°; O9-C10-C11-O12 1°	4.22

CNc1ccc(/C=N\c2cccc(CN)c2)cc1C#N

conformer	shape	energy above the lowest (kcal/mol)
1	C1-N2-C3-C4 4°; C5-C6-C7-N8 -156°; C7-N8-C9-C10 -117°; C12-C13-C14-N15 93°; C13-C14-N15-H33 58°	0.00
2	C1-N2-C3-C4 3°; C5-C6-C7-N8 -162°; C7-N8-C9-C10 -115°; C12-C13-C14-N15 113°; C13-C14-N15-H33 -63°	0.09
3	C1-N2-C3-C4 -2°; C5-C6-C7-N8 -24°; C7-N8-C9-C10 119°; C12-C13-C14-N15 -91°; C13-C14-N15-H33 57°	0.44
4	C1-N2-C3-C4 -1°; C5-C6-C7-N8 170°; C7-N8-C9-C10 -83°; C12-C13-C14-N15 131°; C13-C14-N15-H33 -65°	0.46
5	C1-N2-C3-C4 -4°; C5-C6-C7-N8 168°; C7-N8-C9-C10 -78°; C12-C13-C14-N15 -87°; C13-C14-N15-H33 57°	0.55

CNc1ccc(/C=N/c2nc[nH]n2)cc1CN

conformer	shape	energy above the lowest (kcal/mol)
1	C1-N2-C3-C4 10°; C5-C6-C7-N8 -180°; C7-N8-C9-N10 -1°; C14-C15-C16-N17 -123°; C15-C16-N17-H30 179°; hydrogen bond N2-H···N17 2.09 Å	0.00
2	C1-N2-C3-C4 10°; C5-C6-C7-N8 0°; C7-N8-C9-N10 0°; C14-C15-C16-N17 -123°; C15-C16-N17-H30 61°; hydrogen bond N2-H···N17 2.09 Å	0.53
3	C1-N2-C3-C4 -10°; C5-C6-C7-N8 -180°; C7-N8-C9-N10 -152°; C14-C15-C16-N17 123°; C15-C16-N17-H30 -180°; hydrogen bond N2-H···N17 2.08 Å	1.59
4	C1-N2-C3-C4 -10°; C5-C6-C7-N8 2°; C7-N8-C9-N10 -149°; C14-C15-C16-N17 123°; C15-C16-N17-H30 -61°; hydrogen bond N2-H···N17 2.09 Å	2.18
5	C1-N2-C3-C4 -13°; C5-C6-C7-N8 179°; C7-N8-C9-N10 -3°; C14-C15-C16-N17 -2°; C15-C16-N17-H30 -59°	4.00

CNc1ccc(C=O)c2nnsc12

conformer	shape	energy above the lowest (kcal/mol)
1	C1-N2-C3-C4 -11°; C5-C6-C7-O8 -1°	0.00
2	C1-N2-C3-C4 153°; C5-C6-C7-O8 0°	2.12
3	C1-N2-C3-C4 -10°; C5-C6-C7-O8 179°	3.16
4	C1-N2-C3-C4 152°; C5-C6-C7-O8 179°	5.79